Bond lengths and angles (computed, isolated molecules, atoms numbered as in the SMILES, hydrogens last)

C[Si](C)(C)C[P@H]Cc1ccccc1

bond: length (Å)
C1-Si2: 1.868
Si2-C3: 1.868
Si2-C4: 1.867
Si2-C5: 1.880
C5-P6: 1.836
P6-C7: 1.863
C7-C8: 1.497
C8:C9: 1.397
C9:C10: 1.388
C10:C11: 1.392
C11:C12: 1.389
C12:C13: 1.392
C13:C8: 1.395
C1-H14: 1.091
C1-H15: 1.091
C1-H16: 1.091
C3-H17: 1.091
C3-H18: 1.091
C3-H19: 1.091
C4-H20: 1.091
C4-H21: 1.090
C4-H22: 1.091
C5-H23: 1.095
C5-H24: 1.094
P6-H25: 1.415
C7-H26: 1.091
C7-H27: 1.091
C9-H28: 1.083
C10-H29: 1.081
C11-H30: 1.080
C12-H31: 1.081
C13-H32: 1.082

angle: value (degrees)
C1-Si2-C3: 109.7
C1-Si2-C4: 109.9
C1-Si2-C5: 108.0
C3-Si2-C4: 110.0
C3-Si2-C5: 109.5
C4-Si2-C5: 109.7
Si2-C5-P6: 114.1
C5-P6-C7: 102.1
P6-C7-C8: 115.2
C7-C8-C9: 120.4
C7-C8-C13: 121.1
C9-C8-C13: 118.4
C8-C9-C10: 120.9
C9-C10-C11: 120.2

C[Si](C)(C)[P@H]C[N+](=O)[O-]

bond: length (Å)
C1-Si2: 1.867
Si2-C3: 1.865
Si2-C4: 1.864
Si2-P5: 2.271
P5-C6: 1.859
C6-N7: 1.489
N7=O8: 1.225
N7-O9: 1.220
C1-H10: 1.092
C1-H11: 1.091
C1-H12: 1.090
C3-H13: 1.092
C3-H14: 1.090
C3-H15: 1.091
C4-H16: 1.090
C4-H17: 1.089
C4-H18: 1.092
P5-H19: 1.412
C6-H20: 1.086
C6-H21: 1.085

angle: value (degrees)
C1-Si2-C3: 110.8
C1-Si2-C4: 109.6
C1-Si2-P5: 103.5
C3-Si2-C4: 111.8
C3-Si2-P5: 107.3
C4-Si2-P5: 113.4
Si2-P5-C6: 104.1
P5-C6-N7: 114.5
C6-N7-O8: 117.4
C6-N7-O9: 117.5
O8-N7-O9: 125.0